# Bond dissociation enthalpies of NCc1cc(C(N)=O)oc1N (calculated, gas phase, 298.15 K, from a machine-learned potential, ±0.02 eV)

bond: radicals formed; bond dissociation enthalpy (eV)
C-N: [NH2] + [CH2]c1cc(C(N)=O)oc1N; 3.296
C-C: [CH2]N + NC(=O)c1c[c]c(N)o1; 4.601
C-C: NCc1c[c]oc1N + N[C]=O; 4.872
C-N: NCc1cc([C]=O)oc1N + [NH2]; 4.271
C-N: NCc1[c]oc(C(N)=O)c1 + [NH2]; 4.976
N-H: [NH]Cc1cc(C(N)=O)oc1N + [H]; 4.347
C-H: N[CH]c1cc(C(N)=O)oc1N + [H]; 3.709
C-H: NCc1[c]c(C(N)=O)oc1N + [H]; 5.228
N-H: [NH]C(=O)c1cc(CN)c(N)o1 + [H]; 4.779
N-H: [NH]c1oc(C(N)=O)cc1CN + [H]; 3.436